# Vibrations of NC(=O)NC(=O)N[C@@H]1CO1, C4H7N3O3 (computed, isolated molecules, harmonic)

Harmonic vibrations (cm^-1): 51, 57, 94, 125, 141, 270, 328, 347, 406, 449, 476, 512, 563, 638, 663, 736, 769, 783, 825, 873, 940, 1012, 1100, 1102, 1114, 1161, 1169, 1220, 1266, 1314, 1325, 1434, 1526, 1537, 1605, 1641, 1774, 1795, 3110, 3203, 3212, 3510, 3605, 3638, 3730
Zero-point energy: 81.7 kcal/mol
Entropy at 298.15 K (vibrations below 60 cm^-1 counted as 60): 414.9 J/(mol K)
Rotational constants (GHz): 2.712, 0.764, 0.623